Computed bonds broken and formed (gas phase, 298.15 K, bond dissociation enthalpies in kJ/mol, ±2 kJ/mol):

C#Cc1nnsn1 + OO -> C#CO + Oc1nnsn1: ΔH -214 kJ/mol
  broken: C-C in C#Cc1nnsn1 586, O-O in OO 210
  formed: C-O in C#CO 512, C-O in Oc1nnsn1 498